Proton affinities of NC1CCNC(=O)C1 (computed, gas phase, 298.15 K, machine-learned potential, ±1.9 kJ/mol)

ion formed: atom; proton affinity (kJ/mol)
- NC1CCNC(=[OH+])C1: O; 921.9
- [NH3+]C1CCNC(=O)C1: N; 902.2